Computed conformers (isolated molecules, atoms numbered as in the SMILES, hydrogens last, machine-learned potential, ±0.1 kcal/mol)

N#C[C@@H](c1ccccc1)C(F)F

| conformer | shape | ΔE (kcal/mol) |
| --- | --- | --- |
| 1 | C2-C3-C4-C5 -151°; C2-C3-C10-F11 175° | 0.00 |
| 2 | C2-C3-C4-C5 34°; C2-C3-C10-F11 173° | 0.49 |
| 3 | C2-C3-C4-C5 109°; C2-C3-C10-F11 -63° | 3.29 |

N#C[C@@H](c1ccccc1)c1ccc(F)cc1

| conformer | shape | ΔE (kcal/mol) |
| --- | --- | --- |
| 1 | C2-C3-C4-C5 -169°; C2-C3-C10-C11 109° | 0.00 |
| 2 | C2-C3-C4-C5 -145°; C2-C3-C10-C11 147° | 0.20 |
| 3 | C2-C3-C4-C5 91°; C2-C3-C10-C11 162° | 0.22 |

N#C[C@@H](c1ccccc1)c1ccc(N)cc1

| conformer | shape | ΔE (kcal/mol) |
| --- | --- | --- |
| 1 | C2-C3-C4-C5 5°; C2-C3-C10-C11 117°; C12-C13-N14-H25 -157° | 0.00 |
| 2 | C2-C3-C4-C5 57°; C2-C3-C10-C11 -7°; C12-C13-N14-H25 -25° | 0.15 |
| 3 | C2-C3-C4-C5 73°; C2-C3-C10-C11 -4°; C12-C13-N14-H25 -156° | 0.19 |

N#C[C@@H](c1ccccc1)c1ccncc1

| conformer | shape | ΔE (kcal/mol) |
| --- | --- | --- |
| 1 | C2-C3-C4-C5 -125°; C2-C3-C10-C11 175° | 0.00 |
| 2 | C2-C3-C4-C5 35°; C2-C3-C10-C11 150° | 0.30 |

N#CC[C@@H](CCO)c1ccccc1

| conformer | shape | ΔE (kcal/mol) |
| --- | --- | --- |
| 1 | C2-C3-C4-C5 -58°; C3-C4-C5-C6 -173°; C4-C5-C6-O7 60°; C5-C6-O7-H21 -177°; C3-C4-C8-C9 107° | 0.00 |
| 2 | C2-C3-C4-C5 60°; C3-C4-C5-C6 -177°; C4-C5-C6-O7 58°; C5-C6-O7-H21 -180°; C3-C4-C8-C9 121° | 0.29 |
| 3 | C2-C3-C4-C5 -53°; C3-C4-C5-C6 -53°; C4-C5-C6-O7 -53°; C5-C6-O7-H21 -174°; C3-C4-C8-C9 105° | 0.38 |
| 4 | C2-C3-C4-C5 -56°; C3-C4-C5-C6 -170°; C4-C5-C6-O7 60°; C5-C6-O7-H21 71°; C3-C4-C8-C9 -71° | 0.72 |
| 5 | C2-C3-C4-C5 63°; C3-C4-C5-C6 -175°; C4-C5-C6-O7 -180°; C5-C6-O7-H21 178°; C3-C4-C8-C9 113° | 1.39 |

N#CC[C@@H](CCl)c1ccccc1

| conformer | shape | ΔE (kcal/mol) |
| --- | --- | --- |
| 1 | C2-C3-C4-C5 -58°; C3-C4-C5-Cl6 -62°; C3-C4-C7-C8 -75° | 0.00 |
| 2 | C2-C3-C4-C5 59°; C3-C4-C5-Cl6 60°; C3-C4-C7-C8 -42° | 0.74 |
| 3 | C2-C3-C4-C5 -58°; C3-C4-C5-Cl6 -171°; C3-C4-C7-C8 102° | 1.48 |
| 4 | C2-C3-C4-C5 86°; C3-C4-C5-Cl6 -59°; C3-C4-C7-C8 125° | 3.23 |
| 5 | C2-C3-C4-C5 -81°; C3-C4-C5-Cl6 56°; C3-C4-C7-C8 110° | 4.67 |